**Bond lengths and angles, computed (isolated molecules, atoms numbered as in the SMILES, hydrogens last)**

**COc1csc(N(C)C)n1**

bond,length (Å)
C1-O2,1.415
O2-C3,1.345
C3:C4,1.363
C4:S5,1.731
S5:C6,1.744
C6-N7,1.365
N7-C8,1.446
N7-C9,1.452
C6:N10,1.304
N10:C3,1.367
C1-H11,1.092
C1-H12,1.092
C1-H13,1.084
C4-H14,1.074
C8-H15,1.096
C8-H16,1.089
C8-H17,1.087
C9-H18,1.084
C9-H19,1.095
C9-H20,1.087

angle,value (degrees)
C1-O2-C3,114.7
O2-C3-C4,127.7
O2-C3-N10,115.0
C4-C3-N10,117.3
C3-C4-S5,108.8
C4-S5-C6,88.9
S5-C6-N7,121.4
S5-C6-N10,115.1
N7-C6-N10,123.5
C6-N7-C8,118.0
C6-N7-C9,116.3
C8-N7-C9,116.2
C6-N10-C3,109.8

**COc1csc(OC)n1**

bond,length (Å)
C1-O2,1.416
O2-C3,1.343
C3:C4,1.362
C4:S5,1.732
S5:C6,1.728
C6-O7,1.330
O7-C8,1.432
C6:N9,1.293
N9:C3,1.374
C1-H10,1.091
C1-H11,1.091
C1-H12,1.084
C4-H13,1.074
C8-H14,1.087
C8-H15,1.084
C8-H16,1.087

angle,value (degrees)
C1-O2-C3,114.5
O2-C3-C4,128.1
O2-C3-N9,115.0
C4-C3-N9,116.9
C3-C4-S5,109.1
C4-S5-C6,88.3
S5-C6-O7,117.9
S5-C6-N9,116.7
O7-C6-N9,125.4
C6-O7-C8,114.4
C6-N9-C3,109.0

**COc1nc(-c2ccccc2)cs1**

bond,length (Å)
C1-O2,1.431
O2-C3,1.331
C3:N4,1.291
N4:C5,1.388
C5-C6,1.469
C6:C7,1.396
C7:C8,1.390
C8:C9,1.390
C9:C10,1.392
C10:C11,1.388
C5:C12,1.363
C12:S13,1.722
S13:C3,1.732
C11:C6,1.398
C1-H14,1.087
C1-H15,1.084
C1-H16,1.087
C7-H17,1.080
C8-H18,1.081
C9-H19,1.081
C10-H20,1.081
C11-H21,1.082
C12-H22,1.076

angle,value (degrees)
C1-O2-C3,114.4
O2-C3-N4,125.9
O2-C3-S13,117.7
N4-C3-S13,116.4
C3-N4-C5,110.0
N4-C5-C6,118.9
N4-C5-C12,114.9
C6-C5-C12,126.2
C5-C6-C7,119.9
C5-C6-C11,121.2
C7-C6-C11,118.9
C6-C7-C8,120.4
C7-C8-C9,120.3
C8-C9-C10,119.5

**COc1nc(C(=O)O)cs1**

bond,length (Å)
C1-O2,1.433
O2-C3,1.326
C3:N4,1.295
N4:C5,1.384
C5-C6,1.484
C6=O7,1.199
C6-O8,1.342
C5:C9,1.356
C9:S10,1.717
S10:C3,1.735
C1-H11,1.083
C1-H12,1.087
C1-H13,1.087
O8-H14,0.969
C9-H15,1.076

angle,value (degrees)
C1-O2-C3,114.7
O2-C3-N4,126.3
O2-C3-S10,117.9
N4-C3-S10,115.8
C3-N4-C5,109.3
N4-C5-C6,119.0
N4-C5-C9,116.4
C6-C5-C9,124.6
C5-C6-O7,123.6
C5-C6-O8,113.9
O7-C6-O8,122.5
C5-C9-S10,109.7
C9-S10-C3,88.7

**COc1nc(C2CC2)cs1**

bond,length (Å)
C1-O2,1.431
O2-C3,1.332
C3:N4,1.292
N4:C5,1.389
C5-C6,1.476
C6-C7,1.508
C7-C8,1.502
C5:C9,1.359
C9:S10,1.727
S10:C3,1.732
C8-C6,1.499
C1-H11,1.087
C1-H12,1.084
C1-H13,1.087
C6-H14,1.081
C7-H15,1.079
C7-H16,1.079
C8-H17,1.079
C8-H18,1.079
C9-H19,1.076

angle,value (degrees)
C1-O2-C3,114.3
O2-C3-N4,125.8
O2-C3-S10,117.8
N4-C3-S10,116.4
C3-N4-C5,109.8
N4-C5-C6,118.1
N4-C5-C9,115.2
C6-C5-C9,126.8
C5-C6-C7,119.1
C5-C6-C8,120.7
C7-C6-C8,59.9
C6-C7-C8,59.7
C7-C8-C6,60.3
C5-C9-S10,110.5

**COc1nc(CO)cs1**

bond,length (Å)
C1-O2,1.431
O2-C3,1.330
C3:N4,1.294
N4:C5,1.386
C5-C6,1.494
C6-O7,1.416
C5:C8,1.355
C8:S9,1.727
S9:C3,1.732
C1-H10,1.084
C1-H11,1.087
C1-H12,1.087
C6-H13,1.087
C6-H14,1.094
O7-H15,0.961
C8-H16,1.076

angle,value (degrees)
C1-O2-C3,114.4
O2-C3-N4,126.0
O2-C3-S9,117.8
N4-C3-S9,116.2
C3-N4-C5,109.7
N4-C5-C6,117.0
N4-C5-C8,115.6
C6-C5-C8,127.4
C5-C6-O7,111.5
C5-C8-S9,110.3
C8-S9-C3,88.2